Vibrations (computed, isolated molecules, harmonic)

NCc1[nH]nnc1NS(=O)(=O)C1(C(F)F)CCSCC1, C9H15F2N5O2S2:

Frequencies (harmonic, cm-1): 18, 24, 45, 66, 79, 85, 123, 146, 164, 183, 194, 229, 247, 254, 267, 284, 290, 303, 322, 333, 361, 383, 401, 424, 460, 466, 515, 522, 560, 603, 636, 649, 678, 683, 717, 733, 749, 768, 807, 817, 866, 883, 924, 937, 959, 1000, 1002, 1015, 1018, 1056, 1066, 1086, 1095, 1114, 1151, 1172, 1180, 1186, 1191, 1208, 1245, 1249, 1262, 1290, 1310, 1325, 1339, 1366, 1373, 1376, 1394, 1396, 1399, 1429, 1433, 1451, 1476, 1482, 1485, 1496, 1508, 1528, 1657, 1668, 3040, 3051, 3053, 3074, 3077, 3098, 3106, 3109, 3131, 3133, 3136, 3504, 3583, 3593, 3645
Zero-point energy: 170.1 kcal/mol
Entropy at 298.15 K (vibrations below 60 cm^-1 counted as 60): 594.4 J/(mol K)
Rotational constants (GHz): 0.467, 0.200, 0.191

O/N=C\CNc1cccc(F)c1, C8H9FN2O:

Frequencies (harmonic, cm-1): 28, 51, 86, 182, 216, 227, 241, 324, 395, 412, 446, 468, 494, 513, 525, 610, 622, 695, 708, 747, 779, 841, 853, 871, 921, 960, 979, 1013, 1040, 1078, 1090, 1130, 1174, 1211, 1263, 1299, 1302, 1325, 1351, 1365, 1401, 1467, 1483, 1516, 1551, 1646, 1669, 1711, 3013, 3091, 3178, 3191, 3200, 3216, 3228, 3632, 3847
Zero-point energy: 102.7 kcal/mol
Entropy at 298.15 K (vibrations below 60 cm^-1 counted as 60): 431.9 J/(mol K)
Rotational constants (GHz): 1.720, 0.502, 0.405

CP(C)/C=N\OC(=O)CCc1ccccc1, C12H16NO2P:

Frequencies (harmonic, cm-1): 14, 24, 38, 44, 73, 88, 135, 158, 161, 191, 204, 207, 223, 238, 262, 339, 360, 411, 474, 509, 511, 535, 546, 590, 629, 652, 695, 711, 727, 737, 765, 784, 827, 847, 859, 869, 912, 919, 936, 944, 969, 977, 986, 988, 1004, 1020, 1050, 1058, 1104, 1165, 1173, 1200, 1203, 1234, 1251, 1299, 1319, 1333, 1336, 1361, 1375, 1397, 1454, 1465, 1471, 1480, 1486, 1487, 1491, 1534, 1629, 1632, 1654, 1826, 3034, 3041, 3053, 3063, 3106, 3118, 3123, 3124, 3129, 3139, 3160, 3161, 3180, 3190, 3200, 3208
Zero-point energy: 162.4 kcal/mol
Entropy at 298.15 K (vibrations below 60 cm^-1 counted as 60): 556.2 J/(mol K)
Rotational constants (GHz): 0.988, 0.190, 0.184

Clc1cccc2cc(C3CC3)[nH]c12, C11H10ClN:

Frequencies (harmonic, cm-1): 43, 100, 106, 155, 215, 230, 270, 331, 366, 406, 434, 498, 528, 554, 577, 618, 682, 694, 744, 768, 792, 804, 830, 870, 896, 905, 919, 960, 970, 997, 1054, 1068, 1071, 1074, 1130, 1159, 1164, 1206, 1216, 1224, 1247, 1320, 1346, 1367, 1393, 1450, 1479, 1481, 1514, 1535, 1604, 1631, 1671, 3143, 3148, 3187, 3193, 3202, 3213, 3230, 3244, 3250, 3671
Zero-point energy: 114.6 kcal/mol
Entropy at 298.15 K (vibrations below 60 cm^-1 counted as 60): 430.4 J/(mol K)
Rotational constants (GHz): 1.199, 0.502, 0.364

C[Si](C)(C)c1ccccc1[C@](O)(c1nnns1)S(N)(=O)=O, C11H16N4O3S2Si:

Frequencies (harmonic, cm-1): 20, 45, 48, 64, 79, 82, 94, 108, 111, 138, 162, 170, 192, 211, 214, 223, 237, 241, 264, 266, 272, 301, 311, 334, 344, 363, 396, 425, 458, 461, 477, 512, 538, 558, 589, 617, 622, 632, 663, 677, 688, 690, 704, 714, 733, 751, 770, 774, 792, 855, 862, 865, 872, 892, 905, 938, 951, 983, 1012, 1055, 1068, 1075, 1097, 1121, 1155, 1190, 1193, 1219, 1252, 1274, 1282, 1288, 1290, 1298, 1323, 1400, 1415, 1457, 1461, 1465, 1466, 1468, 1470, 1478, 1485, 1514, 1583, 1611, 1638, 3024, 3026, 3031, 3095, 3101, 3104, 3113, 3144, 3152, 3185, 3198, 3208, 3213, 3552, 3674, 3732
Zero-point energy: 171.4 kcal/mol
Entropy at 298.15 K (vibrations below 60 cm^-1 counted as 60): 656.6 J/(mol K)
Rotational constants (GHz): 0.328, 0.231, 0.207

COc1cccc([N+](=O)[O-])c1, C7H7NO3:

Frequencies (harmonic, cm-1): 46, 100, 160, 171, 222, 282, 304, 392, 442, 460, 507, 549, 584, 678, 686, 752, 814, 817, 887, 928, 935, 999, 1013, 1076, 1098, 1122, 1175, 1183, 1216, 1288, 1314, 1365, 1385, 1468, 1488, 1508, 1517, 1527, 1592, 1633, 1672, 3029, 3100, 3167, 3200, 3215, 3245, 3254
Zero-point energy: 85.2 kcal/mol
Entropy at 298.15 K (vibrations below 60 cm^-1 counted as 60): 400.0 J/(mol K)
Rotational constants (GHz): 1.938, 0.818, 0.577